**Computed reaction enthalpies from bond strengths (gas phase, 298.15 K, bond dissociation enthalpies in kJ/mol, from a machine-learned potential, ±3 kJ/mol)**

COC(=O)N1CCC(CN)CC1 + N → NCN + COC(=O)N1CCCCC1
Broken: C-C in COC(=O)N1CCC(CN)CC1 341.8, N-H in N 448.6
Formed: C-N in NCN 342.5, C-H in COC(=O)N1CCCCC1 414.3
ΔH = 790.4 - 756.8 = 33.6 kJ/mol

COC(=O)N1CCC(Cc2ccccc2)CC1 + CCl → C + COC(=O)N1CCC(Cl)(Cc2ccccc2)CC1
Broken: H-C in COC(=O)N1CCC(Cc2ccccc2)CC1 408.5, C-Cl in CCl 349.7
Formed: H-C in C 438.0, C-Cl in COC(=O)N1CCC(Cl)(Cc2ccccc2)CC1 357.0
ΔH = 758.2 - 795.0 = -36.8 kJ/mol

COC(=O)N1CCC(NC(C)=O)CC1 + [H][H] → CC(=O)NC1CCN(C(=O)O)CC1 + C
Broken: O-C in COC(=O)N1CCC(NC(C)=O)CC1 355.0, H-H in [H][H] 435.4
Formed: O-H in CC(=O)NC1CCN(C(=O)O)CC1 452.0, C-H in C 438.0
ΔH = 790.4 - 890.0 = -99.6 kJ/mol

COC(=O)N1CCC(c2ccccc2)CC1 + O → ON1CCC(c2ccccc2)CC1 + COC=O
Broken: N-C in COC(=O)N1CCC(c2ccccc2)CC1 408.4, O-H in O 496.4
Formed: N-O in ON1CCC(c2ccccc2)CC1 266.3, C-H in COC=O 415.9
ΔH = 904.8 - 682.2 = 222.6 kJ/mol